Calculated electron affinities of radicals (gas phase, 298.15 K, machine-learned potential, ±0.5 kcal/mol)

{"radical": "COC(=O)CCCC[CH]C#N", "anion": "COC(=O)CCCC[CH-]C#N", "electron_affinity_kcal_per_mol": 33.5}
{"radical": "O=C(F)[CH]O", "anion": "O=C(F)[CH-]O", "electron_affinity_kcal_per_mol": 38.3}
{"radical": "COC(=O)[CH]CCCCC#N", "anion": "COC(=O)[CH-]CCCCC#N", "electron_affinity_kcal_per_mol": 47.4}
{"radical": "[O]N=C(CC1CCC1)c1ccncc1", "anion": "[O-]N=C(CC1CCC1)c1ccncc1", "electron_affinity_kcal_per_mol": 52.6}
{"radical": "O=C1OCC(c2cccs2)[C]1c1ccc(Cl)cc1", "anion": "O=C1OCC(c2cccs2)[C-]1c1ccc(Cl)cc1", "electron_affinity_kcal_per_mol": 56.9}
{"radical": "[O]CC(=O)F", "anion": "O=C(F)C[O-]", "electron_affinity_kcal_per_mol": 61.3}